## Calculated dissociation curves (isolated molecules, molecules kept rigid in the shapes that they have in contact, zero with the same shapes far apart, machine-learned potential, ±0.1 kcal/mol)

### C/C=N/C and CBr (bromomethane), C···Br

| distance (Å) | energy (kcal/mol) |
| --- | --- |
| 3.20 | -2.1 |
| 3.40 | -3.7 |
| 3.60 | -4.1 |
| 3.80 | -3.9 |
| 4.00 | -3.5 |
| 4.30 | -2.7 |
| 4.60 | -2.0 |
| 5.10 | -1.2 |
| 5.60 | -0.8 |
| 6.60 | -0.3 |
| 7.60 | -0.2 |
| 9.60 | -0.1 |

### C[SiH2]Cl and NC=O (formamide), Si···O

| distance (Å) | energy (kcal/mol) |
| --- | --- |
| 2.41 | -3.2 |
| 2.61 | -5.4 |
| 2.81 | -5.9 |
| 3.01 | -5.6 |
| 3.21 | -5.0 |
| 3.51 | -4.0 |
| 3.81 | -3.1 |
| 4.31 | -2.0 |
| 4.81 | -1.3 |
| 5.81 | -0.7 |
| 6.81 | -0.4 |
| 8.81 | -0.2 |